## Isomers of C4H8N2O2, calculated (isolated molecules, 298.15 K, machine-learned potential, ±0.18 kcal/mol)

isomer: relative enthalpy (kcal/mol)
C/C=C/CN[N+](=O)[O-]: 0.0
C/C=C\CN[N+](=O)[O-]: 1.0